A relaxed molecule, computed positions (Å). Atoms in no particular order

19
C8H8O3
H -0.699 -2.356 -0.858
H -0.492 1.319 -3.284
C -0.586 -0.234 -1.100
C 0.678 -0.206 1.389
H 0.781 1.920 1.118
H 1.652 0.788 3.124
H -1.936 0.520 -3.942
C -0.368 -1.433 -0.405
C 1.328 -0.139 2.667
C -0.169 0.977 -0.551
O -1.206 -0.358 -2.292
O 1.548 -1.203 3.325
O 2.163 -1.066 4.535
C 0.256 -1.422 0.820
C 0.458 0.981 0.689
H 0.425 -2.346 1.353
H -2.071 1.520 -2.481
C -1.434 0.830 -3.033
H -0.326 1.909 -1.070

Bonds of each atom but hydrogen, with their lengths:
C3: C8 1.403, C10 1.393, O11 1.349
C4: C9 1.435, C14 1.407, C15 1.395
C8: H1 1.080, C3 1.403, C14 1.375
C9: C4 1.435, H6 1.083, O12 1.270
C10: C3 1.393, C15 1.390, H19 1.078
O11: C3 1.349, C18 1.419
O12: C9 1.270, O13 1.364
O13: O12 1.364
C14: C4 1.407, C8 1.375, H16 1.080
C15: C4 1.395, H5 1.082, C10 1.390
C18: H2 1.091, H7 1.084, O11 1.419, H17 1.089

Double bond: C9=O12
Aromatic bonds: C3:C8, C3:C10, C4:C14, C4:C15, C8:C14, C10:C15

SMILES: COc1ccc(/C=[O+]/[O-])cc1

Atoms in the order of the SMILES: C18, O11, C3, C10, C15, C4, C9, O12, O13, C14, C8